Calculated proton affinities (gas phase, 298.15 K, ±2 kJ/mol)

CC1CCC(=O)C(S)C1

ion formed             atom  proton affinity (kJ/mol)
CC1CCC(=[OH+])C(S)C1   O     832.1
CC1CCC(=O)C([SH2+])C1  S     813.2

CCC1CCC(=O)CC1

ion formed          atom  proton affinity (kJ/mol)
CCC1CCC(=[OH+])CC1  O     843.3